Computed reaction energies (gas phase, 298.15 K, machine-learned potential, ±0.03 eV)

| reaction | heat of reaction (eV) | ΔG (eV) |
| --- | --- | --- |
| NCCC(O)CC(N)=O → NCCC=CC(N)=O + O (water) | 0.604 | 0.114 |
| NCCC(O)CC(N)=O → NCC=CCC(N)=O + O (water) | 0.642 | 0.135 |
| NCCC(O)CC(N)=O + O (water) → N (ammonia) + NCCC(O)CC(=O)O | 0.078 | 0.098 |
| NCCC(O)CC(N)=O + ClCl (chlorine) → NCCC(O)C(Cl)C(N)=O + Cl (hydrogen chloride) | -1.112 | -1.084 |
| NCCC(O)CC(N)=O + C (methane) → CCCN + NC(=O)CCO | 0.428 | 0.272 |
| NCCC(O)CC(N)=O + C (methane) → CC(O)CC(N)=O + CCN (ethylamine) | 0.236 | 0.098 |
| NCCC(O)CC(N)=O → NCCC(=O)CC(N)=O + [H][H] (hydrogen) | 0.754 | 0.339 |
| NCCC(O)CC(N)=O + ClCl (chlorine) → NCC(Cl)C(O)CC(N)=O + Cl (hydrogen chloride) | -1.283 | -1.269 |